Bonds broken and formed (calculated, gas phase, 298.15 K, bond dissociation enthalpies in kJ/mol, machine-learned potential, ±2 kJ/mol)

O=C(C=CCO)[N+](=O)[O-] + ammonia (N) -> NC(O)C=CC(=O)[N+](=O)[O-] + hydrogen ([H][H])
Broken: C-H in O=C(C=CCO)[N+](=O)[O-] 310.7, N-H in ammonia (N) 448.6
Formed: C-N in NC(O)C=CC(=O)[N+](=O)[O-] 278.1, H-H in hydrogen ([H][H]) 435.4
ΔH = 759.3 - 713.5 = 45.8 kJ/mol

CNC(=O)OCC#N + ammonia (N) -> CNC(N)=O + N#CCO
Broken: C-O in CNC(=O)OCC#N 418.6, N-H in ammonia (N) 448.6
Formed: C-N in CNC(N)=O 403.7, O-H in N#CCO 449.0
ΔH = 867.2 - 852.7 = 14.5 kJ/mol